# Isomers, calculated (isolated molecules, 298.15 K)

## C13H12O2 (±0.03 eV)

isomer: relative enthalpy (eV)
- CC#CC(=O)CCC(=O)c1ccccc1: 0.000
- C#CCC(=O)CCC(=O)c1ccccc1: 0.061

## C6H8ClF2N (±0.009 eV)

- C=C[C@H](Cl)N/C=C/C(F)F: 0.000
- C=C[C@H](Cl)N/C=C\C(F)F: 0.034

## C5H3N5OS (±0.01 eV)

- c1noc(/N=N/c2cscn2)n1: 0.000
- c1noc(/N=N\c2cscn2)n1: 0.301

## C12H20 (±0.01 eV)

- C1C[C@H]2CCCC23CCC[C@@H]3C1: 0.000
- C1C[C@H]2CCC[C@]23CCC[C@H]3C1: 0.063

## C8H13NO3 (±0.02 eV)

- COC(=O)[C@H]1NC[C@H]2C[C@H]2[C@@H]1O: 0.000
- O=C[C@H]1CCC[C@H](O)[C@@H]1/C=N/O: 0.715

## C6H12O2Si (±0.018 eV)

- CC(=O)[SiH2]OCC1CC1: 0.000
- O=C[SiH2]OCC1CCC1: 0.263

## C12H13NO2 (±0.03 eV)

- C=CC(=O)CCC(=O)c1ccc(N)cc1: 0.000
- C=C(C)C(=O)CCC(=O)c1ccncc1: 0.280
- O=C(CCC(=O)C1CC1)c1ccncc1: 0.589

## C11H16BNO3 (±0.011 eV)

- COc1ccc(/C=C/N(C)CB(O)O)cc1: 0.000
- COc1ccc(/C=C\N(C)CB(O)O)cc1: 0.134